**Computed proton affinities (isolated molecules, 298.15 K, from a machine-learned potential, ±2 kJ/mol)**

**CCNC(=O)NC**

ion formed: atom; proton affinity (kJ/mol)
CCNC(=[OH+])NC: O; 917.7

**CC(=O)NCNC(=O)OCNC(C)=O**

CC(=O)NCOC(=O)NCNC(C)=[OH+]: O; 948.6
CC(=O)NCNC(=[OH+])OCNC(C)=O: O; 935.4
CC(=O)NCNC(=O)OCNC(C)=[OH+]: O; 932.0

**CC(=O)CN=CCC(=O)O**

CC(=O)C[NH+]=CCC(=O)O: N; 950.3
CC(=[OH+])CN=CCC(=O)O: O; 892.4